## Conformers, calculated (isolated molecules, atoms numbered as in the SMILES, hydrogens last, ±0.1 kcal/mol)

### OCC[C@]1(CO)CCC[C@@H](C#CO/N=C\c2cnco2)CCC1

conformer	shape	ΔE (kcal/mol)
1	H24-O1-C2-C3 71°; O1-C2-C3-C4 -75°; C2-C3-C4-C5 60°; C3-C4-C5-O6 -75°; C4-C5-O6-H31 -167°; hydrogen bond O1-H···O6 1.86 Å	0.00
2	H24-O1-C2-C3 174°; O1-C2-C3-C4 61°; C2-C3-C4-C5 -79°; C3-C4-C5-O6 -62°; C4-C5-O6-H31 153°	1.11
3	H24-O1-C2-C3 64°; O1-C2-C3-C4 176°; C2-C3-C4-C5 49°; C3-C4-C5-O6 53°; C4-C5-O6-H31 69°	1.19
4	H24-O1-C2-C3 -65°; O1-C2-C3-C4 76°; C2-C3-C4-C5 -66°; C3-C4-C5-O6 72°; C4-C5-O6-H31 173°; hydrogen bond O1-H···O6 1.85 Å	1.80
5	H24-O1-C2-C3 -61°; O1-C2-C3-C4 176°; C2-C3-C4-C5 46°; C3-C4-C5-O6 50°; C4-C5-O6-H31 69°	2.54

### OCC[C@]1(CO)CCC[C@H](C#CO/N=C/c2cnco2)CCC1

conformer	shape	ΔE (kcal/mol)
1	H24-O1-C2-C3 178°; O1-C2-C3-C4 -80°; C2-C3-C4-C5 50°; C3-C4-C5-O6 55°; C4-C5-O6-H31 -79°; hydrogen bond O6-H···O1 2.00 Å	0.00
2	H24-O1-C2-C3 -63°; O1-C2-C3-C4 -75°; C2-C3-C4-C5 60°; C3-C4-C5-O6 -73°; C4-C5-O6-H31 74°; hydrogen bond O6-H···O1 1.84 Å	0.05
3	H24-O1-C2-C3 -24°; O1-C2-C3-C4 84°; C2-C3-C4-C5 -49°; C3-C4-C5-O6 -49°; C4-C5-O6-H31 -62°; hydrogen bond O1-H···O6 1.92 Å	1.20
4	H24-O1-C2-C3 24°; O1-C2-C3-C4 64°; C2-C3-C4-C5 -59°; C3-C4-C5-O6 -44°; C4-C5-O6-H31 -69°; hydrogen bond O1-H···O6 2.08 Å	1.51
5	H24-O1-C2-C3 -64°; O1-C2-C3-C4 -77°; C2-C3-C4-C5 65°; C3-C4-C5-O6 -74°; C4-C5-O6-H31 70°; hydrogen bond O6-H···O1 1.84 Å	2.66

### OCCC1(CO)CCCCC1

conformer	shape	ΔE (kcal/mol)
1	H12-O1-C2-C3 -62°; O1-C2-C3-C4 -74°; C2-C3-C4-C5 64°; C3-C4-C5-O6 -76°; C4-C5-O6-H19 72°; C3 on C4 equatorial; C5 on C4 axial; hydrogen bond O6-H···O1 1.85 Å	0.00
2	H12-O1-C2-C3 64°; O1-C2-C3-C4 -77°; C2-C3-C4-C5 68°; C3-C4-C5-O6 -73°; C4-C5-O6-H19 -172°; C3 on C4 axial; C5 on C4 equatorial; hydrogen bond O1-H···O6 1.83 Å	0.75
3	H12-O1-C2-C3 77°; O1-C2-C3-C4 -59°; C2-C3-C4-C5 -41°; C3-C4-C5-O6 77°; C4-C5-O6-H19 -179°; C3 on C4 equatorial; C5 on C4 axial; hydrogen bond O1-H···O6 2.00 Å	1.75
4	H12-O1-C2-C3 174°; O1-C2-C3-C4 63°; C2-C3-C4-C5 44°; C3-C4-C5-O6 55°; C4-C5-O6-H19 174°; C3 on C4 equatorial; C5 on C4 axial	3.04
5	H12-O1-C2-C3 68°; O1-C2-C3-C4 175°; C2-C3-C4-C5 75°; C3-C4-C5-O6 -64°; C4-C5-O6-H19 -71°; C3 on C4 axial; C5 on C4 equatorial	3.49

### OCC[C@@]1(CSc2cscn2)C[C@@H]([C@@H](O)c2cnsn2)CN1

conformer	shape	ΔE (kcal/mol)
1	H23-O1-C2-C3 -40°; O1-C2-C3-C4 67°; C2-C3-C4-C5 65°; C3-C4-C5-S6 -174°; C4-C5-S6-C7 -79°; hydrogen bond O1-H···N22 1.93 Å; hydrogen bond O15-H···N20 2.07 Å	0.00
2	H23-O1-C2-C3 44°; O1-C2-C3-C4 -70°; C2-C3-C4-C5 166°; C3-C4-C5-S6 60°; C4-C5-S6-C7 89°; hydrogen bond O1-H···N22 1.93 Å; hydrogen bond O15-H···N20 2.11 Å	0.80
3	H23-O1-C2-C3 -82°; O1-C2-C3-C4 78°; C2-C3-C4-C5 169°; C3-C4-C5-S6 170°; C4-C5-S6-C7 107°; hydrogen bond O1-H···O15 1.98 Å; hydrogen bond O15-H···N20 2.06 Å; hydrogen bond N22-H···N11 2.14 Å	3.24
4	H23-O1-C2-C3 -51°; O1-C2-C3-C4 70°; C2-C3-C4-C5 65°; C3-C4-C5-S6 64°; C4-C5-S6-C7 -95°; hydrogen bond O1-H···N22 1.98 Å; hydrogen bond O15-H···N20 2.08 Å	3.29
5	H23-O1-C2-C3 -48°; O1-C2-C3-C4 71°; C2-C3-C4-C5 64°; C3-C4-C5-S6 62°; C4-C5-S6-C7 -95°; hydrogen bond O1-H···N22 1.97 Å; hydrogen bond O15-H···N20 2.24 Å	3.54

### OCC[C@@]1(CSc2cscn2)C[C@H]([C@H](O)c2cnsn2)CN1

conformer	shape	ΔE (kcal/mol)
1	H23-O1-C2-C3 -45°; O1-C2-C3-C4 74°; C2-C3-C4-C5 77°; C3-C4-C5-S6 -171°; C4-C5-S6-C7 -95°; hydrogen bond O1-H···N22 1.96 Å; hydrogen bond O15-H···N11 1.99 Å	0.00
2	H23-O1-C2-C3 41°; O1-C2-C3-C4 -70°; C2-C3-C4-C5 178°; C3-C4-C5-S6 -175°; C4-C5-S6-C7 -156°; hydrogen bond O1-H···N22 1.93 Å	0.81
3	H23-O1-C2-C3 43°; O1-C2-C3-C4 -70°; C2-C3-C4-C5 175°; C3-C4-C5-S6 66°; C4-C5-S6-C7 -87°; hydrogen bond O1-H···N22 1.95 Å	2.01
4	H23-O1-C2-C3 70°; O1-C2-C3-C4 -45°; C2-C3-C4-C5 90°; C3-C4-C5-S6 -170°; C4-C5-S6-C7 -86°; hydrogen bond O1-H···N22 2.18 Å	2.11
5	H23-O1-C2-C3 61°; O1-C2-C3-C4 74°; C2-C3-C4-C5 -56°; C3-C4-C5-S6 -56°; C4-C5-S6-C7 -101°; hydrogen bond O15-H···N20 2.07 Å	2.35

### OCC[C@@]1(Cc2cccc3c2NCNC3)CC[C@@H]2CC[C@@H]2O1

conformer	shape	ΔE (kcal/mol)
1	H23-O1-C2-C3 179°; O1-C2-C3-C4 175°; C2-C3-C4-C5 -70°; C3-C4-C5-C6 -54°; C4-C5-C6-C7 97°; hydrogen bond N12-H···O22 1.97 Å	0.00
2	H23-O1-C2-C3 -179°; O1-C2-C3-C4 -177°; C2-C3-C4-C5 -67°; C3-C4-C5-C6 -60°; C4-C5-C6-C7 95°; hydrogen bond N12-H···O22 1.99 Å	1.47
3	H23-O1-C2-C3 69°; O1-C2-C3-C4 65°; C2-C3-C4-C5 -77°; C3-C4-C5-C6 -60°; C4-C5-C6-C7 100°; hydrogen bond N12-H···O22 1.94 Å	1.62
4	H23-O1-C2-C3 -65°; O1-C2-C3-C4 175°; C2-C3-C4-C5 57°; C3-C4-C5-C6 174°; C4-C5-C6-C7 81°; C3 on C4 axial; C5 on C4 equatorial; C19 on C18 axial; C20 on C21 axial	3.00
5	H23-O1-C2-C3 -39°; O1-C2-C3-C4 61°; C2-C3-C4-C5 44°; C3-C4-C5-C6 64°; C4-C5-C6-C7 -5°; hydrogen bond O1-H···O22 1.99 Å	3.41